## Tautomeric equilibria (calculated, isolated molecules, 298.15 K, machine-learned potential, ±3 kJ/mol)

tautomer A	tautomer B	ΔH (A to B) (kJ/mol)	ΔG (A to B) (kJ/mol)
CP(C)C1CCCC(C(=O)Nc2ccncn2)N1	CP(C)C1CCCC(=C(O)Nc2ccncn2)N1	87.2	86.0
CP(C)C1CCCC(C(=O)Nc2ccncn2)N1	CP(C)C1CCCC(=C(O)N=c2cc[nH]cn2)N1	128.9	127.1
CP(C)C1CCCC(C(=O)Nc2ccncn2)N1	CP(C)C1CCCC(C(O)=Nc2ccncn2)N1	50.8	52.9
CP(C)C1CCCC(C(=O)Nc2ccncn2)N1	CP(C)C1CCCC(C(=O)N=c2ccnc[nH]2)N1	42.0	43.0